Electron affinities of radicals, calculated (isolated molecules, 298.15 K, ±0.6 kcal/mol)

radical,anion,electron affinity (kcal/mol)
CCOC1(C(C)C)CCC[C]1C(=O)n1ccc(Cl)c1,CCOC1(C(C)C)CCC[C-]1C(=O)n1ccc(Cl)c1,62.6
[CH2]S(=O)(=O)C1CCCCC1C#N,[CH2-]S(=O)(=O)C1CCCCC1C#N,61.2
CS(=O)(=O)[C]1CCCCC1C#N,CS(=O)(=O)[C-]1CCCCC1C#N,55.6
CS(=O)(=O)C1CCCC[C]1C#N,CS(=O)(=O)C1CCCC[C-]1C#N,48.9
[CH2]C(=O)OCNC(=O)NCC(F)(F)F,[CH2-]C(=O)OCNC(=O)NCC(F)(F)F,53.6
CC(=O)OC[N]C(=O)NCC(F)(F)F,CC(=O)OC[N-]C(=O)NCC(F)(F)F,74.3
CC(=O)OCNC(=O)[N]CC(F)(F)F,CC(=O)OCNC(=O)[N-]CC(F)(F)F,74.9